Calculated geometry (isolated molecules, Å, at the energy minimum):

CS[C@H](C)N(C)[C@H]1CC[C@@H](CCC[C@H]2CCOCS2)[C@@H]1Br, C16H30BrNOS2

51
C16H30BrNOS2
H -1.44 2.91 3.10
C -0.59 -2.61 -1.39
C -0.04 -0.66 -2.97
H 0.08 4.51 1.86
H 1.85 -1.84 1.79
C -1.10 1.81 -3.03
C 1.91 0.83 2.19
C -0.14 -2.49 1.11
C 0.36 -2.14 -0.29
H 0.82 -2.61 -3.02
O -0.74 1.89 -4.38
C -0.62 2.20 3.20
H -1.38 0.98 1.62
C -1.25 -1.15 2.82
H 0.27 2.74 3.50
H 2.19 1.55 1.43
H 0.49 -1.06 -0.33
C -0.16 -2.17 -2.78
H -0.27 2.13 -2.39
C 0.85 -2.02 2.19
C 0.22 -0.77 2.83
C 0.72 3.96 1.18
H -0.66 -3.70 -1.36
H -0.87 1.50 4.00
H 0.74 -0.27 -2.31
H 1.65 3.69 1.67
H -1.94 -0.34 3.05
C 0.46 1.18 -4.64
N 0.56 0.36 1.94
H 1.35 -2.59 -0.45
H 0.95 4.60 0.33
H 2.02 1.30 3.18
H -1.96 2.46 -2.87
S -1.60 0.14 -2.51
H -1.38 -1.91 3.60
H -2.32 -2.45 1.43
H -0.45 -0.71 -5.08
H -0.26 -3.57 1.18
C -0.43 1.44 1.90
H -1.59 -2.23 -1.19
H 2.60 -0.00 2.14
H 0.60 -0.60 3.84
H -0.87 -2.55 -3.52
C 0.32 -0.31 -4.41
H 1.26 1.58 -4.01
H -1.66 -1.00 0.70
H 0.70 1.39 -5.68
C -1.47 -1.78 1.45
S -0.14 2.54 0.47
H 1.27 -0.79 -4.67
Br 1.12 -3.39 3.56

Rotational constants (GHz): 0.286, 0.127, 0.098

O[C@H](CC(F)(F)F)c1ccc(F)cc1, C9H8F4O

22
C9H8F4O
H 0.54 -0.10 -2.15
H 1.15 -1.50 -0.22
O 0.08 -1.55 1.55
C 2.87 -0.20 1.41
C -2.83 0.60 -0.39
C -0.40 0.10 -1.65
F 2.74 -1.06 2.44
H 0.81 -1.91 2.06
F -3.64 1.49 -2.41
H -1.92 -0.27 1.35
C -1.43 0.69 -2.37
H 1.06 0.87 1.71
F 3.64 0.80 1.83
C 1.54 0.30 0.91
C -2.63 0.93 -1.72
C -0.56 -0.24 -0.31
C -1.78 0.01 0.31
C 0.60 -0.83 0.45
H -1.32 0.96 -3.41
H -3.78 0.79 0.07
F 3.54 -0.85 0.45
H 1.75 0.97 0.08

Rotational constants (GHz): 1.812, 0.285, 0.269

C1CCC[C@]23CCCC[C@H]2NCC[C@H]3CC1, C15H27N

43
C15H27N
C -0.72 -1.80 1.31
H 0.76 -3.19 2.06
C 1.67 -0.48 0.30
C 0.64 -2.47 1.26
H 3.26 0.71 -0.57
H -2.09 1.00 0.00
H 2.36 2.54 0.58
H -0.64 -1.27 -0.72
C -2.33 -0.68 -2.37
N 1.75 -1.53 1.32
H 3.68 -0.15 0.89
H 1.42 2.41 2.87
C -0.03 0.61 -2.31
C 0.21 1.16 1.59
H -0.46 2.01 -0.76
H -3.10 -0.83 -3.13
C 0.33 0.30 0.31
H 0.74 -3.02 0.31
C 1.55 1.51 2.27
H -2.01 1.46 -2.43
H -1.69 -1.56 -2.43
H 1.74 -1.01 -0.66
H 0.49 1.22 -3.04
H -1.51 -2.53 1.16
H -2.73 -0.21 1.08
C -0.81 -0.73 0.22
H -0.43 0.66 2.32
H -1.50 0.59 -3.85
H 0.42 -0.39 -2.40
H 1.23 1.75 -1.00
H 1.78 -1.11 2.24
C -2.19 -0.08 0.13
H -3.38 -1.64 -0.76
C 0.28 1.23 -0.93
H -0.30 2.09 1.33
C 2.90 0.44 0.42
H -3.94 -0.02 -1.10
C -3.04 -0.63 -1.01
C 2.65 1.72 1.24
H 3.57 2.03 1.73
H -0.88 -1.36 2.30
C -1.50 0.55 -2.76
H 1.85 0.72 2.96

Rotational constants (GHz): 0.833, 0.436, 0.372

C1CCC[C@]23CCCC[C@H]2NCC[C@@H]3CC1, C15H27N

43
C15H27N
H 0.73 -1.58 -2.59
H -0.43 2.06 -1.70
C -0.13 -0.00 1.03
C 2.31 -2.14 0.46
H 1.90 0.66 1.42
C -0.01 -1.47 1.48
H -2.07 2.07 0.87
C -0.19 0.30 -0.49
C 1.46 -1.32 -1.82
H 1.21 -3.10 2.03
C 1.38 -2.08 1.67
H 1.89 -1.56 2.49
H 1.14 0.75 -2.10
C -2.72 -0.11 -0.76
H 2.83 -1.19 0.34
H -0.33 2.65 2.00
H -2.93 1.61 -2.02
H 1.40 2.98 1.89
H 2.14 -3.29 -1.37
H -3.44 -0.70 -1.33
H -3.98 1.64 -0.62
H -2.86 -0.38 0.29
H -2.07 3.26 -0.41
H 2.42 -1.21 -2.34
C -1.93 2.20 -0.21
H -1.11 0.31 1.41
H 1.97 0.41 -0.63
H 3.09 -2.87 0.68
C 0.60 2.37 1.48
N 0.54 2.60 0.04
C -1.31 -0.47 -1.21
C 0.88 0.90 1.74
C -2.98 1.38 -0.95
H -1.23 -0.24 -2.28
H 0.40 3.58 -0.14
C 1.60 -2.50 -0.85
H -0.60 -2.10 0.81
C -0.51 1.82 -0.63
H -0.51 -1.54 2.45
H 0.62 -2.92 -0.62
H -1.14 -1.54 -1.11
C 1.14 0.07 -1.25
H 0.83 0.71 2.82

Rotational constants (GHz): 0.788, 0.463, 0.399

C1CCC[C@]23CCCC[C@@H]2NCC[C@H]3CC1, C15H27N

43
C15H27N
H 0.79 2.27 2.33
H 1.75 -1.38 0.65
H -0.11 -2.79 -1.32
N -1.68 -0.01 2.03
H 1.57 -1.03 -1.06
H -1.20 2.32 -1.47
H -1.08 2.28 -3.20
C 0.39 1.07 0.58
H -0.37 1.76 0.23
H -2.31 -0.46 2.67
H -0.84 0.87 3.79
H -1.60 0.12 -2.95
H 0.82 3.45 -1.84
H 2.53 0.88 0.38
H 1.16 0.57 2.54
H 0.36 -3.49 1.61
H 1.90 0.61 -1.97
C -0.10 -0.37 0.20
H -1.53 -1.26 -1.15
H -1.85 -2.69 2.15
H 1.93 2.52 0.40
C 1.02 -1.35 -0.17
C 1.87 1.61 -1.53
C -0.95 1.07 2.72
H -2.00 0.29 -0.50
H -2.20 -2.26 0.49
H 1.34 -3.44 -0.60
C 0.83 2.44 -2.26
H 2.85 2.04 -1.74
H 1.17 2.54 -3.29
C 0.43 1.26 2.10
C 0.50 -2.77 -0.41
C -0.32 -3.31 0.76
H -1.52 2.00 2.62
H 0.07 -1.18 2.17
C -0.62 1.90 -2.29
C -1.40 -2.33 1.22
C -0.78 0.37 -2.27
C 1.73 1.52 -0.01
C -1.16 -0.26 -0.92
C -0.76 -0.98 1.47
H 0.10 -0.12 -2.69
H -0.76 -4.28 0.51

Rotational constants (GHz): 0.746, 0.468, 0.385

Nc1ccc(CC(=O)OC(=O)CC(=O)O)cc1, C11H11NO5

28
C11H11NO5
C 0.65 -1.64 1.14
H 1.22 -2.47 1.58
O -1.08 -0.99 2.74
H -2.57 -1.77 -2.48
C 1.40 -0.37 1.43
H -0.50 -0.74 -3.13
C -1.76 -0.22 -1.47
C 1.64 2.07 -0.09
H 0.62 -1.81 0.07
C 0.49 0.61 -1.80
O 2.41 -0.18 0.57
O -1.57 -2.48 1.17
H 1.40 0.62 -2.39
C -1.85 0.56 -0.31
C -0.77 -1.73 1.68
C 2.79 1.14 0.25
N -2.83 -1.01 -1.87
H 1.40 2.62 0.82
O 1.17 0.39 2.35
C -0.77 1.33 0.10
H -3.40 -1.33 -1.11
O 3.95 1.39 0.17
H -2.75 0.53 0.28
C 0.42 1.35 -0.62
H -0.85 1.89 1.02
H -0.34 -0.38 2.92
H 2.05 2.78 -0.80
C -0.58 -0.16 -2.22

Rotational constants (GHz): 0.682, 0.447, 0.326